**Tautomeric equilibria, computed (gas phase, 298.15 K, ±2 kJ/mol)**

tautomer A                   tautomer B                   ΔH (A to B) (kJ/mol)  ΔG (A to B) (kJ/mol)  B at equilibrium (%)
CSc1cccc2cc(C=O)[nH]c12      CSc1cccc2c1=NC(=CO)C=2       103.5                 104.7                 <1
CSc1cccc2cc(C=O)[nH]c12      CSc1cccc2c1=NC(C=O)C=2       150.1                 148.0                 <1
CSc1cccc2cc(N)[nH]c12        CSc1cccc2c1N=C(N)C2          3.5                   4.8                   13
CSc1cccc2cc(N)[nH]c12        CSc1cccc2c1NC(=N)C2          7.8                   7.9                   4
CSc1cccc2cc(OC(C)=O)[nH]c12  C=C(O)Oc1cc2cccc(SC)c2[nH]1  109.6                 111.9                 <1
CSc1cccc2cc(S)[nH]c12        CSc1cccc2c1NC(=S)C2          -8.0                  -5.9                  91
CSc1cccc2cc(S)[nH]c12        CSc1cccc2c1N=C(S)C2          28.0                  29.5                  <1